**Conformers (calculated, isolated molecules, atoms numbered as in the SMILES, hydrogens last, machine-learned potential, ±0.1 kcal/mol)**

NN[C@@H]1CSCC[C@@H]1/C=N\C(=N/O)c1cn[nH]c1C(=O)C/C=N/O

conformer  shape                                                                                                                                                                                                       energy above the lowest (kcal/mol)
1          H25-N1-N2-C3 -28°; N1-N2-C3-C4 -77°; C7-C8-C9-N10 127°; C9-N10-C11-N12 -74°; C11-N12-O13-H37 -176°; N2 on C3 equatorial; C9 on C8 axial; hydrogen bond N2-H···O20 2.12 Å; hydrogen bond N17-H···N23 2.21 Å  0.00
2          H25-N1-N2-C3 -109°; N1-N2-C3-C4 54°; C7-C8-C9-N10 108°; C9-N10-C11-N12 102°; C11-N12-O13-H37 -166°; N2 on C3 equatorial; C9 on C8 axial; hydrogen bond N1-H···O13 2.22 Å; hydrogen bond O13-H···N23 2.28 Å  1.60
3          H25-N1-N2-C3 142°; N1-N2-C3-C4 -165°; C7-C8-C9-N10 136°; C9-N10-C11-N12 109°; C11-N12-O13-H37 177°; N2 on C3 equatorial; C9 on C8 axial; hydrogen bond N1-H···O20 2.29 Å; hydrogen bond N2-H···O13 2.18 Å   4.03
4          H25-N1-N2-C3 130°; N1-N2-C3-C4 58°; C7-C8-C9-N10 95°; C9-N10-C11-N12 87°; C11-N12-O13-H37 -178°; N2 on C3 equatorial; C9 on C8 axial; hydrogen bond N17-H···N23 2.23 Å                                      4.38

NN[C@@H]1CSCCC[C@@H]2CCOC[C@@H]21

conformer  shape                                                                       energy above the lowest (kcal/mol)
1          H15-N1-N2-C3 -88°; N1-N2-C3-C4 -166°; C8 on C9 axial; C3 on C14 equatorial  0.00
2          H15-N1-N2-C3 -87°; N1-N2-C3-C4 -65°; C8 on C9 axial; C3 on C14 equatorial   1.39
3          H15-N1-N2-C3 -29°; N1-N2-C3-C4 -72°; C8 on C9 axial; C3 on C14 equatorial   3.05
4          H15-N1-N2-C3 148°; N1-N2-C3-C4 -169°; C8 on C9 axial; C3 on C14 equatorial  3.08
5          H15-N1-N2-C3 -175°; N1-N2-C3-C4 -58°; C8 on C9 axial; C3 on C14 equatorial  3.70

NN[C@@H]1CSCCC[C@@H]2CCOC[C@H]21

conformer  shape                                                                            energy above the lowest (kcal/mol)
1          H15-N1-N2-C3 148°; N1-N2-C3-C4 -59°; C8 on C9 equatorial; C3 on C14 equatorial   0.00
2          H15-N1-N2-C3 -35°; N1-N2-C3-C4 -171°; C8 on C9 equatorial; C3 on C14 equatorial  0.30
3          H15-N1-N2-C3 -88°; N1-N2-C3-C4 59°; C8 on C9 equatorial; C3 on C14 equatorial    0.90
4          H15-N1-N2-C3 96°; N1-N2-C3-C4 -61°; C8 on C9 equatorial; C3 on C14 equatorial    1.12
5          H15-N1-N2-C3 -85°; N1-N2-C3-C4 -67°; C8 on C9 equatorial; C3 on C14 equatorial   1.22